Vibrations, calculated (gas phase, harmonic):

**N[C@H]1[C@@H](CC(=O)c2cnccn2)C[C@H](S(N)(=O)=O)CC[C@H]1N, C13H21N5O3S**

Vibrational wavenumbers, cm⁻¹: 25, 36, 41, 74, 94, 96, 103, 145, 160, 184, 201, 205, 227, 242, 255, 263, 274, 282, 312, 336, 356, 371, 376, 386, 394, 419, 423, 446, 492, 505, 517, 549, 592, 599, 624, 638, 648, 656, 720, 743, 775, 792, 803, 848, 870, 878, 901, 906, 918, 944, 973, 974, 990, 998, 1003, 1026, 1037, 1041, 1063, 1073, 1087, 1095, 1103, 1125, 1142, 1169, 1178, 1183, 1191, 1195, 1201, 1203, 1251, 1252, 1267, 1281, 1313, 1315, 1328, 1340, 1350, 1353, 1366, 1378, 1384, 1395, 1400, 1418, 1425, 1434, 1440, 1479, 1490, 1503, 1507, 1520, 1579, 1591, 1621, 1641, 1670, 1734, 2985, 3028, 3032, 3041, 3058, 3064, 3073, 3074, 3078, 3105, 3110, 3130, 3180, 3197, 3212, 3488, 3500, 3501, 3575, 3579, 3636
Zero-point energy: 941.2 kJ/mol
Entropy at 298.15 K (vibrations below 60 cm^-1 counted as 60): 615.8 J/(mol K)
Rotational constants (GHz): 0.343, 0.223, 0.172

**C=CCC(=O)NCCO, C6H11NO2**

Vibrational wavenumbers, cm⁻¹: 24, 38, 82, 109, 178, 220, 255, 345, 403, 411, 437, 499, 585, 633, 664, 762, 826, 911, 936, 942, 966, 991, 1028, 1083, 1102, 1125, 1154, 1220, 1260, 1280, 1306, 1317, 1360, 1382, 1404, 1460, 1475, 1477, 1490, 1511, 1567, 1693, 1726, 2995, 3047, 3054, 3082, 3101, 3115, 3145, 3179, 3240, 3664, 3668
Zero-point energy: 448.2 kJ/mol
Entropy at 298.15 K (vibrations below 60 cm^-1 counted as 60): 416.0 J/(mol K)
Rotational constants (GHz): 3.091, 0.819, 0.785

**C=C/C=C(\C(=O)C(C)=O)c1ccc(N)cc1, C13H13NO2**

Vibrational wavenumbers, cm⁻¹: 36, 42, 51, 55, 84, 113, 124, 152, 164, 210, 262, 286, 289, 316, 319, 342, 378, 416, 419, 470, 527, 531, 575, 618, 633, 648, 663, 671, 742, 772, 827, 832, 845, 918, 926, 940, 947, 953, 971, 984, 1024, 1033, 1036, 1089, 1092, 1147, 1201, 1212, 1268, 1290, 1309, 1312, 1325, 1357, 1370, 1395, 1452, 1470, 1472, 1474, 1557, 1620, 1630, 1656, 1669, 1675, 1726, 1770, 3049, 3124, 3142, 3147, 3157, 3172, 3173, 3181, 3194, 3203, 3245, 3570, 3673
Zero-point energy: 602.4 kJ/mol
Entropy at 298.15 K (vibrations below 60 cm^-1 counted as 60): 536.0 J/(mol K)
Rotational constants (GHz): 0.741, 0.361, 0.273

**C=CC[C@H](C=C)SC#N, C7H9NS**

Vibrational wavenumbers, cm⁻¹: 46, 72, 76, 81, 138, 177, 271, 286, 380, 391, 399, 454, 471, 617, 650, 703, 724, 923, 947, 950, 952, 972, 1008, 1017, 1059, 1116, 1162, 1226, 1268, 1291, 1322, 1327, 1362, 1460, 1464, 1484, 1688, 1696, 2204, 3032, 3073, 3087, 3144, 3150, 3152, 3161, 3241, 3247
Zero-point energy: 371.6 kJ/mol
Entropy at 298.15 K (vibrations below 60 cm^-1 counted as 60): 428.0 J/(mol K)
Rotational constants (GHz): 2.133, 0.944, 0.699

**CNc1nc(CNc2ccccc2CN)n[nH]1, C11H16N6**

Vibrational wavenumbers, cm⁻¹: 18, 34, 50, 100, 107, 136, 138, 149, 182, 217, 224, 276, 297, 322, 349, 369, 390, 425, 460, 471, 514, 537, 557, 585, 612, 662, 714, 726, 746, 759, 762, 791, 830, 848, 856, 875, 948, 985, 1001, 1005, 1012, 1045, 1047, 1078, 1103, 1124, 1126, 1157, 1162, 1173, 1181, 1182, 1229, 1256, 1282, 1297, 1303, 1348, 1360, 1381, 1411, 1424, 1441, 1462, 1485, 1495, 1497, 1509, 1515, 1518, 1528, 1569, 1584, 1638, 1643, 1650, 1659, 3007, 3038, 3053, 3062, 3109, 3121, 3159, 3164, 3181, 3203, 3212, 3490, 3501, 3592, 3612, 3684
Zero-point energy: 730.2 kJ/mol
Entropy at 298.15 K (vibrations below 60 cm^-1 counted as 60): 529.9 J/(mol K)
Rotational constants (GHz): 0.700, 0.300, 0.267

**C#C[C@](C)(/C=C/Cc1c(C#N)nsc1NO)[C@H]1CC[C@@H]1[Si](C)(C)C, C18H25N3OSSi**

Vibrational wavenumbers, cm⁻¹: 12, 20, 28, 37, 41, 54, 76, 90, 108, 110, 123, 131, 136, 149, 152, 165, 168, 179, 191, 195, 198, 211, 216, 222, 248, 254, 258, 270, 305, 320, 352, 365, 372, 417, 420, 433, 445, 464, 508, 531, 550, 584, 595, 620, 626, 651, 658, 664, 671, 676, 696, 700, 708, 728, 746, 766, 768, 823, 835, 841, 856, 860, 860, 867, 874, 914, 941, 959, 969, 986, 998, 1009, 1012, 1057, 1064, 1091, 1096, 1118, 1127, 1174, 1196, 1212, 1230, 1250, 1265, 1268, 1284, 1286, 1287, 1293, 1301, 1303, 1306, 1330, 1351, 1370, 1386, 1405, 1425, 1457, 1458, 1460, 1460, 1465, 1469, 1471, 1476, 1480, 1484, 1494, 1505, 1506, 1580, 1711, 2166, 2284, 3022, 3024, 3025, 3026, 3032, 3033, 3038, 3051, 3058, 3082, 3102, 3104, 3106, 3107, 3108, 3109, 3111, 3114, 3116, 3122, 3124, 3159, 3457, 3466, 3815
Zero-point energy: 1034.2 kJ/mol
Entropy at 298.15 K (vibrations below 60 cm^-1 counted as 60): 760.8 J/(mol K)
Rotational constants (GHz): 0.316, 0.113, 0.094